Conformers, calculated (isolated molecules, atoms numbered as in the SMILES, hydrogens last, machine-learned potential, ±0.4 kJ/mol)

**C=CO[C@H](/C=C/C(=O)O)[Si](C)(C)C**

conformer: shape | ΔE (kJ/mol)
- 1: C1-C2-O3-C4 4°; C2-O3-C4-C5 -79°; O3-C4-C5-C6 -13°; C5-C6-C7-O8 2°; C6-C7-O9-H20 -180° | 0.0
- 2: C1-C2-O3-C4 4°; C2-O3-C4-C5 -79°; O3-C4-C5-C6 -13°; C5-C6-C7-O8 -179°; C6-C7-O9-H20 -180° | 2.1
- 3: C1-C2-O3-C4 178°; C2-O3-C4-C5 -75°; O3-C4-C5-C6 -11°; C5-C6-C7-O8 0°; C6-C7-O9-H20 -180° | 4.2
- 4: C1-C2-O3-C4 1°; C2-O3-C4-C5 -72°; O3-C4-C5-C6 156°; C5-C6-C7-O8 179°; C6-C7-O9-H20 179° | 4.5
- 5: C1-C2-O3-C4 177°; C2-O3-C4-C5 -75°; O3-C4-C5-C6 -12°; C5-C6-C7-O8 179°; C6-C7-O9-H20 180° | 6.5

**C=CO[C@H](/C=C\C(=O)O)[Si](C)(C)C**

- 1: C1-C2-O3-C4 0°; C2-O3-C4-C5 -75°; O3-C4-C5-C6 156°; C5-C6-C7-O8 2°; C6-C7-O9-H20 179° | 0.0
- 2: C1-C2-O3-C4 177°; C2-O3-C4-C5 -73°; O3-C4-C5-C6 153°; C5-C6-C7-O8 4°; C6-C7-O9-H20 180° | 8.0
- 3: C1-C2-O3-C4 0°; C2-O3-C4-C5 -74°; O3-C4-C5-C6 157°; C5-C6-C7-O8 176°; C6-C7-O9-H20 -179° | 8.6
- 4: C1-C2-O3-C4 -4°; C2-O3-C4-C5 -141°; O3-C4-C5-C6 153°; C5-C6-C7-O8 5°; C6-C7-O9-H20 179° | 9.2

**COC(=O)CC(=O)[C@](C)(OC(=O)Nc1[nH]nnc1N)c1ncsn1**

- 1: C1-O2-C3-O4 -1°; O2-C3-C5-C6 -164°; C3-C5-C6-O7 -101°; C5-C6-C8-C9 -111°; C6-C8-O10-C11 -56°; hydrogen bond N15-H···O12 2.18 Å | 0.0
- 2: C1-O2-C3-O4 -1°; O2-C3-C5-C6 -165°; C3-C5-C6-O7 -104°; C5-C6-C8-C9 -111°; C6-C8-O10-C11 -58°; hydrogen bond N15-H···O12 2.18 Å | 0.6
- 3: C1-O2-C3-O4 0°; O2-C3-C5-C6 138°; C3-C5-C6-O7 -62°; C5-C6-C8-C9 167°; C6-C8-O10-C11 50°; hydrogen bond N15-H···O12 2.18 Å | 5.5
- 4: C1-O2-C3-O4 0°; O2-C3-C5-C6 160°; C3-C5-C6-O7 -76°; C5-C6-C8-C9 173°; C6-C8-O10-C11 -169°; hydrogen bond N15-H···O12 2.18 Å | 5.9
- 5: C1-O2-C3-O4 4°; O2-C3-C5-C6 89°; C3-C5-C6-O7 -11°; C5-C6-C8-C9 149°; C6-C8-O10-C11 -166°; hydrogen bond N15-H···O12 2.19 Å | 6.0

**CC(C)(C)[C@H](O)/C=C/C(=O)c1ccccc1**

- 1: C1-C2-C5-O6 -179°; C2-C5-O6-H27 173°; C2-C5-C7-C8 111°; C7-C8-C9-O10 -9°; C8-C9-C11-C12 -15° | 0.0
- 2: C1-C2-C5-O6 63°; C2-C5-O6-H27 62°; C2-C5-C7-C8 120°; C7-C8-C9-O10 7°; C8-C9-C11-C12 16° | 1.3
- 3: C1-C2-C5-O6 -180°; C2-C5-O6-H27 176°; C2-C5-C7-C8 113°; C7-C8-C9-O10 -150°; C8-C9-C11-C12 -148° | 3.1
- 4: C1-C2-C5-O6 -178°; C2-C5-O6-H27 -180°; C2-C5-C7-C8 -120°; C7-C8-C9-O10 152°; C8-C9-C11-C12 -36° | 3.2
- 5: C1-C2-C5-O6 -175°; C2-C5-O6-H27 -64°; C2-C5-C7-C8 131°; C7-C8-C9-O10 -2°; C8-C9-C11-C12 167° | 3.9

**C=C(C)CC(=O)N(C)C**

- 1: C1-C2-C4-C5 -127°; C2-C4-C5-O6 -99°; C4-C5-N7-C8 -4° | 0.0
- 2: C1-C2-C4-C5 -7°; C2-C4-C5-O6 102°; C4-C5-N7-C8 176° | 1.4
- 3: C1-C2-C4-C5 12°; C2-C4-C5-O6 -103°; C4-C5-N7-C8 -175° | 1.5
- 4: C1-C2-C4-C5 -113°; C2-C4-C5-O6 3°; C4-C5-N7-C8 -12° | 3.6

**CP(C)CC(=O)/C=C\C(C)(C)C**

- 1: C1-P2-C4-C5 59°; P2-C4-C5-O6 -83°; C4-C5-C7-C8 -166°; C7-C8-C9-C10 -69° | 0.0
- 2: C1-P2-C4-C5 -50°; P2-C4-C5-O6 -86°; C4-C5-C7-C8 -169°; C7-C8-C9-C10 174° | 0.1
- 3: C1-P2-C4-C5 -51°; P2-C4-C5-O6 -87°; C4-C5-C7-C8 -165°; C7-C8-C9-C10 171° | 0.2
- 4: C1-P2-C4-C5 174°; P2-C4-C5-O6 -98°; C4-C5-C7-C8 165°; C7-C8-C9-C10 -171° | 1.4
- 5: C1-P2-C4-C5 164°; P2-C4-C5-O6 -109°; C4-C5-C7-C8 -163°; C7-C8-C9-C10 53° | 1.4